# Conformers of C=C/C(O)=C/C(=O)C[S@@](C)=O, calculated (isolated molecules, atoms numbered as in the SMILES, hydrogens last, ±0.1 kcal/mol)

conformer: shape | energy above the lowest (kcal/mol)
- 1: C1-C2-C3-O4 0°; C2-C3-O4-H15 179°; C3-C5-C6-O7 0°; C5-C6-C8-S9 -69°; C6-C8-S9-C10 -47°; hydrogen bond O4-H···O7 1.66 Å | 0.00
- 2: C1-C2-C3-O4 1°; C2-C3-O4-H15 -180°; C3-C5-C6-O7 0°; C5-C6-C8-S9 84°; C6-C8-S9-C10 74°; hydrogen bond O4-H···O7 1.66 Å | 1.04
- 3: C1-C2-C3-O4 -1°; C2-C3-O4-H15 180°; C3-C5-C6-O7 -1°; C5-C6-C8-S9 94°; C6-C8-S9-C10 77°; hydrogen bond O4-H···O7 1.65 Å | 1.09
- 4: C1-C2-C3-O4 0°; C2-C3-O4-H15 -179°; C3-C5-C6-O7 0°; C5-C6-C8-S9 64°; C6-C8-S9-C10 173°; hydrogen bond O4-H···O7 1.67 Å | 1.23
- 5: C1-C2-C3-O4 -161°; C2-C3-O4-H15 179°; C3-C5-C6-O7 -1°; C5-C6-C8-S9 -67°; C6-C8-S9-C10 -48°; hydrogen bond O4-H···O7 1.65 Å | 1.70